**Tautomers (computed, isolated molecules, 298.15 K, ±1.7 kJ/mol)**

tautomer A	tautomer B	ΔH (A to B) (kJ/mol)	ΔG (A to B) (kJ/mol)
C=CN(C)CNC(=C)O	C=CN(C)CNC(C)=O	-106	-112
C=CN(C)CN=C(C)O	C=CN(C)CNC(C)=O	-56	-61